Calculated reaction enthalpies from bond strengths (isolated molecules, 298.15 K, bond dissociation enthalpies in kJ/mol, ±2 kJ/mol):

CC(C)(C)C1CCC(=O)C(C2CC2)C1 + hydrogen ([H][H]) → CC(C)(C)C1CCC(=O)CC1 + cyclopropane (C1CC1): ΔH -25.2 kJ/mol
  broken: C-C in CC(C)(C)C1CCC(=O)C(C2CC2)C1 374.2, H-H in hydrogen ([H][H]) 435.4
  formed: C-H in CC(C)(C)C1CCC(=O)CC1 380.1, C-H in cyclopropane (C1CC1) 454.7

CC(=O)OCC(=O)c1cccc(S)c1 + ammonia (N) → NC(=O)c1cccc(S)c1 + methyl acetate (COC(C)=O): ΔH -33.5 kJ/mol
  broken: C-C in CC(=O)OCC(=O)c1cccc(S)c1 343.5, N-H in ammonia (N) 448.6
  formed: C-N in NC(=O)c1cccc(S)c1 409.9, C-H in methyl acetate (COC(C)=O) 415.7

C#Cc1cc2cccc(N)c2[nH]1 + hydrogen bromide (Br) → bromoacetylene (C#CBr) + Nc1cccc2cc[nH]c12: ΔH 83.0 kJ/mol
  broken: C-C in C#Cc1cc2cccc(N)c2[nH]1 614.3, Br-H in hydrogen bromide (Br) 364.7
  formed: C-Br in bromoacetylene (C#CBr) 398.6, C-H in Nc1cccc2cc[nH]c12 497.4

CCCSC + hydrogen chloride (Cl) → CSCCl + ethane (CC): ΔH 29.1 kJ/mol
  broken: C-C in CCCSC 338.8, Cl-H in hydrogen chloride (Cl) 431.1
  formed: C-Cl in CSCCl 318.0, C-H in ethane (CC) 422.8